**Calculated acidities of O=C(O)CC1=CC1C1CO1 (gas phase, 298.15 K, ±0.5 kcal/mol)**

ion formed: atom, deprotonation enthalpy (kcal/mol)
O=C([O-])CC1=CC1C1CO1: O, 335.9
O=C(O)[CH-]C1=CC1C1CO1: C, 344.1